## Reaction enthalpies from bond strengths, computed (isolated molecules, 298.15 K, bond dissociation enthalpies in kJ/mol, machine-learned potential, ±2 kJ/mol)

CC(=O)CCC(O)(O)B(O)O + ClCl (chlorine) → CC(=O)C(Cl)CC(O)(O)B(O)O + Cl (hydrogen chloride): ΔH -110.6 kJ/mol
  broken: C-H in CC(=O)CCC(O)(O)B(O)O 385.0, Cl-Cl in ClCl (chlorine) 242.0
  formed: C-Cl in CC(=O)C(Cl)CC(O)(O)B(O)O 306.5, H-Cl in Cl (hydrogen chloride) 431.1